Computed geometry (isolated molecules, Å, at the energy minimum):

24
C9H8BrN3O2S
O -2.7049 0.6599 -2.0625
N -1.2763 -1.0903 -3.0356
H 2.8069 0.8358 2.4039
H -0.7987 -1.2422 -3.9120
C -1.2157 -1.2022 1.5779
C -0.1818 0.7328 -1.4392
H -2.0047 -1.8333 1.9594
C -0.2466 0.1437 -0.1579
H -2.1521 -0.8812 -0.3029
C 0.9350 -0.1131 2.0112
H 1.7548 0.6618 3.8219
N 1.9083 1.7705 -0.8816
H -2.1635 -1.5683 -2.9744
C -1.2918 -0.6833 0.3158
C 0.8899 1.5281 -1.7475
S -1.4274 0.5007 -2.6755
C 0.8549 0.4302 0.6880
N 1.8905 1.2297 0.2975
O -1.0297 1.2725 -3.8047
C 2.0996 0.1857 2.9043
H 2.5973 -0.7403 3.1914
C -0.1080 -0.9154 2.4057
Br -0.1107 -1.6878 4.1280
H 0.9746 2.0061 -2.7109
SMILES: Cc1c(Br)ccc2c(S(N)(=O)=O)cnnc12

34
C13H16N2O3
C -0.9984 2.3222 -3.7131
H 1.2570 3.0499 -2.5328
C 0.9737 -1.1278 2.6929
C 0.3415 2.5321 -4.4520
H -1.8232 1.8623 -4.2530
O -2.2760 -3.5552 5.0439
H 0.4945 1.7678 -5.2120
H 1.7790 -0.4082 2.6874
C 0.3178 0.8304 -0.3219
C -0.2345 1.4632 -2.6824
C -0.6934 -2.3803 3.8476
O -0.9369 -2.2509 6.1372
C -0.6416 1.5526 -1.2228
C -1.1506 -2.9395 2.6636
C 0.5427 -1.6749 1.4866
H -0.8568 -3.0025 0.5452
C 0.3590 -1.4804 3.8877
H -1.9707 -3.6393 2.6840
H -0.2237 0.4207 -3.0007
H 0.9070 2.3103 0.6640
H 1.3757 -2.1908 -0.4163
H 0.6744 -1.0689 4.8332
C 1.0656 2.1623 -3.1384
H -1.3422 3.2519 -3.2578
H 1.9750 1.5684 -3.1960
N -1.3519 -2.7574 5.1052
O 0.3446 -0.4868 -0.6201
C 1.2033 -1.3034 0.1882
N 1.0522 1.3092 0.5965
H 0.5372 3.5096 -4.8852
H -0.6873 2.5983 -0.9156
H -1.6346 1.1178 -1.0888
C -0.5206 -2.5789 1.4820
H 2.1421 -0.7838 0.3639
SMILES: N=C(CC1CCC1)OCc1ccc([N+](=O)[O-])cc1

19
C5H7NO5S
H -0.3266 -2.0788 -3.6789
O -0.5795 -1.6669 -1.1237
O -1.0893 2.9883 2.3694
C -1.7402 0.4970 2.7923
H 2.0363 -0.3947 -2.6149
O 0.9727 -1.0660 -4.8408
S -0.4883 1.7220 2.6503
C 0.5909 -1.4790 -3.7772
C 0.3980 -1.0207 -1.3402
C 0.3977 1.2611 1.1846
N 0.0007 0.2421 0.5446
C 1.3468 -1.2233 -2.4885
H 1.9204 -2.1269 -2.2647
O 0.4374 1.5862 3.7314
H -2.3767 0.5299 1.9143
O 0.8299 0.0370 -0.5748
H -2.2939 0.7766 3.6862
H 1.2405 1.8929 0.9196
H -1.2770 -0.4768 2.9111
SMILES: CS(=O)(=O)/C=N/OC(=O)CC=O